Proton affinities, calculated (gas phase, 298.15 K, ±0.4 kcal/mol):

NCC1CSCS1

{"ion_formed": "[NH3+]CC1CSCS1", "atom": "N", "proton_affinity_kcal_per_mol": 225.6}
{"ion_formed": "NCC1CSC[SH+]1", "atom": "S", "proton_affinity_kcal_per_mol": 204.2}

Nc1c[nH]c(O)n1

{"ion_formed": "Nc1c[nH]c(O)[nH+]1", "atom": "N", "proton_affinity_kcal_per_mol": 223.2}
{"ion_formed": "[NH3+]c1c[nH]c(O)n1", "atom": "N", "proton_affinity_kcal_per_mol": 213.7}
{"ion_formed": "Nc1c[nH]c([OH2+])n1", "atom": "O", "proton_affinity_kcal_per_mol": 167.5}